Heats of reaction (computed, isolated molecules, 298.15 K, ±0.03 eV)

reaction: type; heat of reaction (eV)
- NCOCS + chlorine (ClCl) -> NCOC(S)Cl + hydrogen chloride (Cl): chlorination of a saturated carbon; -1.275
- NCOCS + chlorine (ClCl) -> NC(Cl)OCS + hydrogen chloride (Cl): chlorination of a saturated carbon; -1.501
- NCOCc1ccc(F)cc1 + nitric acid (O[N+](=O)[O-]) -> NCOCc1ccc(F)c([N+](=O)[O-])c1 + water (O): nitration of the aromatic ring with nitric acid; -1.010
- NCOCc1ccc(F)cc1 + chlorine (ClCl) -> NCOC(Cl)c1ccc(F)cc1 + hydrogen chloride (Cl): chlorination of a saturated carbon; -1.455
- NCOCc1ccc(F)cc1 + chlorine (ClCl) -> NC(Cl)OCc1ccc(F)cc1 + hydrogen chloride (Cl): chlorination of a saturated carbon; -1.549
- NCOCc1ccc(F)cc1 + chlorine (ClCl) -> NCOCc1ccc(F)c(Cl)c1 + hydrogen chloride (Cl): chlorination of the aromatic ring; -1.160
- NCOCc1ccc(F)cc1 + chlorine (ClCl) -> NCOCc1ccc(F)cc1Cl + hydrogen chloride (Cl): chlorination of the aromatic ring; -1.275
- NCOCc1ccc(F)cc1 + methane (C) -> COCN + Cc1ccc(F)cc1: exchange of groups with methane; 0.189
- NCOCc1ccc(F)cc1 + nitric acid (O[N+](=O)[O-]) -> NCOCc1ccc(F)cc1[N+](=O)[O-] + water (O): nitration of the aromatic ring with nitric acid; -1.203
- Nc1ccc(COCBr)cc1 + ammonia (N) -> NCOCc1ccc(N)cc1 + hydrogen bromide (Br): exchange of bromine for amino; 0.122
- Nc1ccc(COCBr)cc1 + chlorine (ClCl) -> Nc1ccc(COCBr)c(Cl)c1 + hydrogen chloride (Cl): chlorination of the aromatic ring; -1.269
- Nc1ccc(COCBr)cc1 + nitric acid (O[N+](=O)[O-]) -> Nc1ccc(COCBr)c([N+](=O)[O-])c1 + water (O): nitration of the aromatic ring with nitric acid; -1.200
- Nc1ccc(COCBr)cc1 + chlorine (ClCl) -> Nc1ccc(C(Cl)OCBr)cc1 + hydrogen chloride (Cl): chlorination of a saturated carbon; -1.346
- Nc1ccc(COCBr)cc1 + nitric acid (O[N+](=O)[O-]) -> Nc1ccc(COCBr)cc1[N+](=O)[O-] + water (O): nitration of the aromatic ring with nitric acid; -1.343
- Nc1ccc(COCBr)cc1 + hydrogen chloride (Cl) -> Nc1ccc(COCCl)cc1 + hydrogen bromide (Br): exchange of bromine for chlorine; 0.087
- Nc1ccc(COCBr)cc1 + chlorine (ClCl) -> Nc1ccc(COC(Cl)Br)cc1 + hydrogen chloride (Cl): chlorination of a saturated carbon; -1.167
- Nc1ccc(COCBr)cc1 + chlorine (ClCl) -> Nc1ccc(COCBr)cc1Cl + hydrogen chloride (Cl): chlorination of the aromatic ring; -1.314
- Nc1ccc(COCC(F)(F)F)cc1 + nitric acid (O[N+](=O)[O-]) -> Nc1ccc(COCC(F)(F)F)cc1[N+](=O)[O-] + water (O): nitration of the aromatic ring with nitric acid; -1.393
- Nc1ccc(COCC(F)(F)F)cc1 + chlorine (ClCl) -> Nc1ccc(COCC(F)(F)F)c(Cl)c1 + hydrogen chloride (Cl): chlorination of the aromatic ring; -1.262
- Nc1ccc(COCC(F)(F)F)cc1 + chlorine (ClCl) -> Nc1ccc(COCC(F)(F)F)cc1Cl + hydrogen chloride (Cl): chlorination of the aromatic ring; -1.314
- Nc1ccc(COCC(F)(F)F)cc1 + methane (C) -> CCOCc1ccc(N)cc1 + fluoroform (FC(F)F): exchange of groups with methane; 0.258
- Nc1ccc(COCC(F)(F)F)cc1 + methane (C) -> COCC(F)(F)F + Cc1ccc(N)cc1: exchange of groups with methane; 0.250
- Nc1ccc(COCC(F)(F)F)cc1 + chlorine (ClCl) -> Nc1ccc(C(Cl)OCC(F)(F)F)cc1 + hydrogen chloride (Cl): chlorination of a saturated carbon; -1.399
- Nc1ccc(COCC(F)(F)F)cc1 + chlorine (ClCl) -> Nc1ccc(COC(Cl)C(F)(F)F)cc1 + hydrogen chloride (Cl): chlorination of a saturated carbon; -1.312
- Nc1ccc(COCC(F)(F)F)cc1 + nitric acid (O[N+](=O)[O-]) -> Nc1ccc(COCC(F)(F)F)c([N+](=O)[O-])c1 + water (O): nitration of the aromatic ring with nitric acid; -1.238
- O=C(O)CCOCCc1ccccc1 + methane (C) -> acetic acid (CC(=O)O) + CCOCCc1ccccc1: exchange of groups with methane; 0.065
- O=C(O)CCOCCc1ccccc1 + chlorine (ClCl) -> O=C(O)CCOCCc1ccc(Cl)cc1 + hydrogen chloride (Cl): chlorination of the aromatic ring; -1.353
- O=C(O)CCOCCc1ccccc1 + methylamine (CN) -> CNC(=O)CCOCCc1ccccc1 + water (O): condensation of the acid with methylamine; -0.339
- O=C(O)CCOCCc1ccccc1 + nitric acid (O[N+](=O)[O-]) -> O=C(O)CCOCCc1ccc([N+](=O)[O-])cc1 + water (O): nitration of the aromatic ring with nitric acid; -1.361
- O=C(O)CCOCCc1ccccc1 + methane (C) -> propionic acid (CCC(=O)O) + COCCc1ccccc1: exchange of groups with methane; 0.197
- O=C(O)CCOCCc1ccccc1 -> CCOCCc1ccccc1 + carbon dioxide (O=C=O): loss of carbon dioxide; -0.329
- O=C(O)CCOCCc1ccccc1 + chlorine (ClCl) -> O=C(O)CCOC(Cl)Cc1ccccc1 + hydrogen chloride (Cl): chlorination of a saturated carbon; -1.559
- O=C(O)CCOCCc1ccccc1 + chlorine (ClCl) -> O=C(O)CC(Cl)OCCc1ccccc1 + hydrogen chloride (Cl): chlorination of a saturated carbon; -1.471
- O=C(O)COCBr + chlorine (ClCl) -> O=C(O)COC(Cl)Br + hydrogen chloride (Cl): chlorination of a saturated carbon; -1.108
- O=C(O)COCBr + methane (C) -> acetic acid (CC(=O)O) + COCBr: exchange of groups with methane; 0.057
- O=C(O)COCBr + ammonia (N) -> NCOCC(=O)O + hydrogen bromide (Br): exchange of bromine for amino; 0.039
- O=C(O)COCBr + methanol (CO) -> COC(=O)COCBr + water (O): esterification with methanol; -0.227
- O=C(O)COCBr + methane (C) -> CCOCBr + formic acid (O=CO): exchange of groups with methane; 0.237
- O=C(O)COCBr + chlorine (ClCl) -> O=C(O)C(Cl)OCBr + hydrogen chloride (Cl): chlorination of a saturated carbon; -1.139
- O=C(O)COCBr + hydrogen chloride (Cl) -> O=C(O)COCCl + hydrogen bromide (Br): exchange of bromine for chlorine; 0.073
- O=C(O)COCBr + methylamine (CN) -> CNC(=O)COCBr + water (O): condensation of the acid with methylamine; -0.385